# Isomers (calculated, gas phase, 298.15 K)

## C10H14O2S (±0.6 kcal/mol)

isomer: enthalpy above the lowest of these (kcal/mol)
CC(=O)Oc1cscc1C(C)(C)C: 0.0
CC(C)COC(=O)Cc1cccs1: 0.2
CS(=O)(=O)CCCc1ccccc1: 7.2
CC(C)c1ccc(S(C)(=O)=O)cc1: 7.4
COc1ccc(C[C@@H](O)SC)cc1: 16.3
Cc1ccc([C@@H](O)C[S@](C)=O)cc1: 17.9
COc1ccc(CSCCO)cc1: 18.7
CS[C@@H](CO)COc1ccccc1: 19.3
OC(O)(CC1CCC1)c1cccs1: 22.1
C=CC[C@@H](O)[C@@H](O)Cc1cccs1: 23.6
C=C(C)COCOCc1cccs1: 41.1
C=CCCOCOCc1cccs1: 44.0

## C19H18N2O2 (±1 kcal/mol)

O=C(Oc1cccc2cc3nccnc3cc12)C1CCCCC1: 0.0
Nc1ccncc1O[C@@H]1C[C@H]1OCc1ccc2ccccc2c1: 45.6

## C8H15N2OP (±0.2 kcal/mol)

CP(C)N1CC[C@@]2(/C=N/O)C[C@@H]12: 0.0
CP(C)N1CC[C@@]2(/C=N\O)C[C@@H]12: 1.7

## C10H12F3N3OS (±0.3 kcal/mol)

N#C[C@@]12NCSC[C@@H]1O[C@H]1CCN(C(F)(F)F)[C@H]12: 0.0
N#C[C@@]12NCSC[C@H]1O[C@@H]1CCN(C(F)(F)F)[C@@H]12: 2.0
N#C[C@@]12NCSC[C@@H]1O[C@H]1CCN(C(F)(F)F)[C@@H]12: 14.8
N#C[C@@]12NCSC[C@H]1O[C@@H]1CCN(C(F)(F)F)[C@H]12: 16.5